# Calculated deprotonation enthalpies of COc1cccc2cc(S)[nH]c12 (isolated molecules, 298.15 K, ±2 kJ/mol)

ion formed	atom	deprotonation enthalpy (kJ/mol)
COc1cccc2cc([S-])[nH]c12	S	1391
COc1cccc2cc(S)[n-]c12	N	1448